Conformers (calculated, gas phase, atoms numbered as in the SMILES, hydrogens last, ±0.004 eV)

NC[C@@]1(C(=O)OC(N)=O)C[C@H](CS(=O)(=O)c2ccccc2)CCN1

conformer: shape | relative energy (eV)
1: H25-N1-C2-C3 -73°; N1-C2-C3-C4 63°; C2-C3-C4-O5 25°; C3-C4-O6-C7 -178°; C4-O6-C7-N8 2°; C2 on C3 axial; C4 on C3 equatorial; C12 on C11 equatorial; hydrogen bond N8-H···O5 1.89 Å | 0.000
2: H25-N1-C2-C3 -84°; N1-C2-C3-C4 67°; C2-C3-C4-O5 3°; C3-C4-O6-C7 -179°; C4-O6-C7-N8 -11°; C2 on C3 axial; C4 on C3 equatorial; C12 on C11 equatorial; hydrogen bond N8-H···O5 1.89 Å | 0.049
3: H25-N1-C2-C3 72°; N1-C2-C3-C4 -55°; C2-C3-C4-O5 110°; C3-C4-O6-C7 144°; C4-O6-C7-N8 134°; C2 on C3 axial; C4 on C3 equatorial; C12 on C11 equatorial | 0.114
4: H25-N1-C2-C3 93°; N1-C2-C3-C4 70°; C2-C3-C4-O5 35°; C3-C4-O6-C7 -172°; C4-O6-C7-N8 -13°; C2 on C3 axial; C4 on C3 equatorial; C12 on C11 equatorial; hydrogen bond N8-H···O5 1.87 Å | 0.146
5: H25-N1-C2-C3 -74°; N1-C2-C3-C4 -55°; C2-C3-C4-O5 120°; C3-C4-O6-C7 177°; C4-O6-C7-N8 -4°; hydrogen bond N8-H···O5 1.89 Å | 0.176

NC[C@@]1(C(=O)OC(N)=O)CS1

1: H12-N1-C2-C3 -59°; N1-C2-C3-C4 69°; C2-C3-C4-O5 -13°; C3-C4-O6-C7 176°; C4-O6-C7-N8 -9°; hydrogen bond N8-H···O5 1.90 Å | 0.000
2: H12-N1-C2-C3 69°; N1-C2-C3-C4 -59°; C2-C3-C4-O5 151°; C3-C4-O6-C7 -179°; C4-O6-C7-N8 15°; hydrogen bond N8-H···O5 1.90 Å | 0.016
3: H12-N1-C2-C3 -81°; N1-C2-C3-C4 -58°; C2-C3-C4-O5 140°; C3-C4-O6-C7 177°; C4-O6-C7-N8 6°; hydrogen bond N8-H···O5 1.89 Å | 0.021
4: H12-N1-C2-C3 171°; N1-C2-C3-C4 -176°; C2-C3-C4-O5 151°; C3-C4-O6-C7 -179°; C4-O6-C7-N8 6°; hydrogen bond N8-H···O5 1.88 Å | 0.027
5: H12-N1-C2-C3 -175°; N1-C2-C3-C4 55°; C2-C3-C4-O5 77°; C3-C4-O6-C7 174°; C4-O6-C7-N8 8°; hydrogen bond N8-H···O5 1.88 Å | 0.180

NC[C@@]1(C(=O)c2csnc2C(N)=O)CCN(B(O)O)C1

1: H21-N1-C2-C3 -87°; N1-C2-C3-C4 53°; C2-C3-C4-O5 45°; C3-C4-C6-C7 81°; N9-C10-C11-N12 7° | 0.000
2: H21-N1-C2-C3 -56°; N1-C2-C3-C4 75°; C2-C3-C4-O5 26°; C3-C4-C6-C7 -79°; N9-C10-C11-N12 -9°; hydrogen bond N1-H···O13 2.26 Å | 0.008
3: H21-N1-C2-C3 -57°; N1-C2-C3-C4 66°; C2-C3-C4-O5 -131°; C3-C4-C6-C7 60°; N9-C10-C11-N12 25°; hydrogen bond N1-H···O13 2.08 Å | 0.140
4: H21-N1-C2-C3 -67°; N1-C2-C3-C4 62°; C2-C3-C4-O5 72°; C3-C4-C6-C7 57°; N9-C10-C11-N12 140°; hydrogen bond N12-H···O5 2.02 Å; hydrogen bond O19-H···O13 2.18 Å | 0.207
5: H21-N1-C2-C3 47°; N1-C2-C3-C4 62°; C2-C3-C4-O5 177°; C3-C4-C6-C7 91°; N9-C10-C11-N12 1° | 0.214

NCC1(C(F)F)CCCC1

1: H11-N1-C2-C3 -73°; N1-C2-C3-C4 -62°; C2-C3-C4-F5 177° | 0.000
2: H11-N1-C2-C3 -86°; N1-C2-C3-C4 52°; C2-C3-C4-F5 171° | 0.019
3: H11-N1-C2-C3 161°; N1-C2-C3-C4 -64°; C2-C3-C4-F5 -64° | 0.060
4: H11-N1-C2-C3 74°; N1-C2-C3-C4 60°; C2-C3-C4-F5 -179° | 0.068
5: H11-N1-C2-C3 -63°; N1-C2-C3-C4 -173°; C2-C3-C4-F5 -58° | 0.076

NCC1(C(N)=O)CCCC1

1: H11-N1-C2-C3 -65°; N1-C2-C3-C4 -66°; C2-C3-C4-N5 25°; C3-C4-N5-H15 10°; hydrogen bond N5-H···N1 1.99 Å | 0.000
2: H11-N1-C2-C3 -71°; N1-C2-C3-C4 -70°; C2-C3-C4-N5 48°; C3-C4-N5-H15 -13°; hydrogen bond N5-H···N1 2.01 Å | 0.005
3: H11-N1-C2-C3 167°; N1-C2-C3-C4 66°; C2-C3-C4-N5 -172°; C3-C4-N5-H15 14° | 0.087
4: H11-N1-C2-C3 -61°; N1-C2-C3-C4 59°; C2-C3-C4-N5 56°; C3-C4-N5-H15 15° | 0.122
5: H11-N1-C2-C3 -57°; N1-C2-C3-C4 -64°; C2-C3-C4-N5 168°; C3-C4-N5-H15 6° | 0.126

NC[C@@]1(C(N)=O)CO[C@@H]2[C@H](C1)[C@@H]2S(N)(=O)=O

1: H17-N1-C2-C3 86°; N1-C2-C3-C4 75°; C2-C3-C4-N5 -50°; C3-C4-N5-H21 179°; C10-C12-S13-N14 -120°; hydrogen bond N1-H···O15 2.23 Å; hydrogen bond N5-H···N1 2.04 Å; hydrogen bond N14-H···O8 2.28 Å | 0.000
2: H17-N1-C2-C3 -82°; N1-C2-C3-C4 -70°; C2-C3-C4-N5 57°; C3-C4-N5-H21 -172°; C10-C12-S13-N14 -123°; hydrogen bond N5-H···N1 2.06 Å; hydrogen bond N14-H···O8 2.28 Å | 0.038
3: H17-N1-C2-C3 70°; N1-C2-C3-C4 65°; C2-C3-C4-N5 -27°; C3-C4-N5-H21 -173°; C10-C12-S13-N14 -124°; hydrogen bond N5-H···N1 1.98 Å | 0.050
4: H17-N1-C2-C3 69°; N1-C2-C3-C4 65°; C2-C3-C4-N5 -25°; C3-C4-N5-H21 -172°; C10-C12-S13-N14 -124°; hydrogen bond N5-H···N1 1.99 Å | 0.057
5: H17-N1-C2-C3 73°; N1-C2-C3-C4 -60°; C2-C3-C4-N5 -35°; C3-C4-N5-H21 -15°; C10-C12-S13-N14 -123° | 0.193